**Isomers of C7H10O4, computed (gas phase, 298.15 K, ±0.009 eV)**

| isomer | enthalpy above the lowest of these (eV) |
| --- | --- |
| COC(=O)C/C=C/OC(C)=O | 0.022 |
| COC(=O)C/C=C\OC(C)=O | 0.000 |